Heats of reaction, computed (gas phase, 298.15 K, ±0.5 to 1 kcal/mol)

{"reaction": "CCOc1cc(F)c(C(C=O)C(N)=O)nn1 + [H][H] (hydrogen) ⇌ CCOc1cc(F)c(C(CO)C(N)=O)nn1", "delta_h_kcal_per_mol": -20.8}
{"reaction": "Clc1ccc2cccc(C3CC3)c2c1 + ClCl (chlorine) ⇌ Clc1ccc2cccc(C3CC3Cl)c2c1 + Cl (hydrogen chloride)", "delta_h_kcal_per_mol": -28.7}
{"reaction": "Nc1ccc(COCOCc2cccs2)cc1 + ClCl (chlorine) ⇌ Nc1ccc(COCOCc2cc(Cl)cs2)cc1 + Cl (hydrogen chloride)", "delta_h_kcal_per_mol": -27.6}
{"reaction": "C1CC2CSCNC2C1 + ClCl (chlorine) ⇌ ClC1CCC2NCSCC12 + Cl (hydrogen chloride)", "delta_h_kcal_per_mol": -30.9}
{"reaction": "CSC1CCCC(NC(C)=O)C1 + C (methane) ⇌ CC (ethane) + CSC1CCCC(NC=O)C1", "delta_h_kcal_per_mol": 8.8}
{"reaction": "CCc1ccnc(N(C)C)n1 + ClCl (chlorine) ⇌ CCc1nc(N(C)C)ncc1Cl + Cl (hydrogen chloride)", "delta_h_kcal_per_mol": -27.9}
{"reaction": "FC(F)(F)C1=CC1C1CC1 + Br (hydrogen bromide) ⇌ FC(F)(F)C1C(Br)C1C1CC1", "delta_h_kcal_per_mol": -42.5}
{"reaction": "OCC#CCC1CC1 + [H][H] (hydrogen) ⇌ CC(C)CC#CCO", "delta_h_kcal_per_mol": -38.5}
{"reaction": "CC(C)c1ccc2cccc(S(C)(=O)=O)c2c1 + O[N+](=O)[O-] (nitric acid) ⇌ CC(C)c1ccc2cc([N+](=O)[O-])cc(S(C)(=O)=O)c2c1 + O (water)", "delta_h_kcal_per_mol": -28.9}
{"reaction": "CC(C)C1(C(=O)O)CCC1 + ClCl (chlorine) ⇌ CC(C)(Cl)C1(C(=O)O)CCC1 + Cl (hydrogen chloride)", "delta_h_kcal_per_mol": -31.6}
{"reaction": "O=C(OCCO)c1cccc(Br)c1 + O[N+](=O)[O-] (nitric acid) ⇌ O=C(OCCO)c1cc(Br)cc([N+](=O)[O-])c1 + O (water)", "delta_h_kcal_per_mol": -27.7}